**Reaction energies, computed (gas phase, 298.15 K, from a machine-learned potential, ±0.7 kcal/mol)**

{"reaction": "C=CCN(C)C(=O)CC(=O)NC + O = C=CCN(C)C(=O)CC(=O)O + CN", "heat_of_reaction_kcal_per_mol": 7.4, "delta_g_kcal_per_mol": 7.1, "log10_k": -5.2}
{"reaction": "CN(CCCO)C(=O)CC(=O)O = C=CCN(C)C(=O)CC(=O)O + O", "heat_of_reaction_kcal_per_mol": 12.7, "delta_g_kcal_per_mol": 0.2, "log10_k": -0.1}
{"reaction": "C=C + CCN(C)C(=O)CC(=O)O = C=CCN(C)C(=O)CC(=O)O + C", "heat_of_reaction_kcal_per_mol": -5.2, "delta_g_kcal_per_mol": -3.7, "log10_k": 2.7}
{"reaction": "CC(O)CN(C)C(=O)CC(=O)O = C=CCN(C)C(=O)CC(=O)O + O", "heat_of_reaction_kcal_per_mol": 13.4, "delta_g_kcal_per_mol": 2.3, "log10_k": -1.7}
{"reaction": "CSSCc1ccc(Cl)c(Cl)c1 + Cl = CSSCc1ccc(Cl)cc1 + ClCl", "heat_of_reaction_kcal_per_mol": 27.2, "delta_g_kcal_per_mol": 26.5, "log10_k": -19.4}
{"reaction": "CSSC + Cc1ccc(Cl)cc1 = CSSCc1ccc(Cl)cc1 + C", "heat_of_reaction_kcal_per_mol": -5.2, "delta_g_kcal_per_mol": -2.0, "log10_k": 1.5}
{"reaction": "CSSCc1ccc(Cl)cc1Cl + Cl = CSSCc1ccc(Cl)cc1 + ClCl", "heat_of_reaction_kcal_per_mol": 29.0, "delta_g_kcal_per_mol": 28.1, "log10_k": -20.6}
{"reaction": "CSSCc1ccc(Cl)cc1[N+](=O)[O-] + O = CSSCc1ccc(Cl)cc1 + O[N+](=O)[O-]", "heat_of_reaction_kcal_per_mol": 26.5, "delta_g_kcal_per_mol": 24.7, "log10_k": -18.1}
{"reaction": "O=C(O)CC(O)c1ccc(Cl)cc1 = O=C(O)CC(=O)c1ccc(Cl)cc1 + [H][H]", "heat_of_reaction_kcal_per_mol": 16.7, "delta_g_kcal_per_mol": 8.0, "log10_k": -5.9}
{"reaction": "COC(O)(CC(=O)O)c1ccc(Cl)cc1 = O=C(O)CC(=O)c1ccc(Cl)cc1 + CO", "heat_of_reaction_kcal_per_mol": 12.2, "delta_g_kcal_per_mol": -1.0, "log10_k": 0.8}
{"reaction": "O=C(O)C(Cl)C(=O)c1ccc(Cl)cc1 + Cl = O=C(O)CC(=O)c1ccc(Cl)cc1 + ClCl", "heat_of_reaction_kcal_per_mol": 22.6, "delta_g_kcal_per_mol": 22.0, "log10_k": -16.1}
{"reaction": "O=C(O)CC(=NO)c1ccc(Cl)cc1 + O = O=C(O)CC(=O)c1ccc(Cl)cc1 + NO", "heat_of_reaction_kcal_per_mol": 10.8, "delta_g_kcal_per_mol": 9.5, "log10_k": -7.0}
{"reaction": "Clc1ccccc1COCBr + Cl = BrCOCc1ccccc1 + ClCl", "heat_of_reaction_kcal_per_mol": 28.7, "delta_g_kcal_per_mol": 28.2, "log10_k": -20.7}
{"reaction": "ClC(Br)OCc1ccccc1 + Cl = BrCOCc1ccccc1 + ClCl", "heat_of_reaction_kcal_per_mol": 27.0, "delta_g_kcal_per_mol": 26.4, "log10_k": -19.4}
{"reaction": "NCOCc1ccccc1 + Br = BrCOCc1ccccc1 + N", "heat_of_reaction_kcal_per_mol": -2.2, "delta_g_kcal_per_mol": -2.2, "log10_k": 1.6}
{"reaction": "O=[N+]([O-])c1cccc(COCBr)c1 + O = BrCOCc1ccccc1 + O[N+](=O)[O-]", "heat_of_reaction_kcal_per_mol": 29.1, "delta_g_kcal_per_mol": 27.7, "log10_k": -20.3}